# Heats of reaction, calculated (gas phase, 298.15 K, ±3 kJ/mol)

| reaction | type | ΔH (kJ/mol) | ΔG (kJ/mol) | log10 K |
| --- | --- | --- | --- | --- |
| C=CC(NC(C)=O)OC=CCC + O (water) -> C=CC(NC(C)=O)OCC(O)CC | addition of water to the C=C bond | -49.6 | 3.1 | -0.6 |
| C=CC(NC(C)=O)OC=CCC + O (water) -> C=CC(N)OC=CCC + CC(=O)O (acetic acid) | hydrolysis of the C(=O)-N bond | 14.7 | 9.2 | -1.6 |
| C=CC(NC(C)=O)OC=CCC + Br (hydrogen bromide) -> CCC=COC(CCBr)NC(C)=O | addition of hydrogen bromide to the C=C bond | -77.2 | -28.8 | 5.1 |
| C=CC(NC(C)=O)OC=CCC + C=CC=C (1,3-butadiene) -> CCC=COC(NC(C)=O)C1CC=CCC1 | Diels-Alder reaction with 1,3-butadiene | -175.1 | -110.3 | 19.3 |
| CC(=O)Oc1cccc2cc(C(=O)O)[nH]c12 + ClCl (chlorine) -> CC(=O)Oc1ccc(Cl)c2cc(C(=O)O)[nH]c12 + Cl (hydrogen chloride) | chlorination of the aromatic ring | -123.0 | -120.6 | 21.1 |
| CC(=O)Oc1cccc2cc(C(=O)O)[nH]c12 + ClCl (chlorine) -> CC(=O)Oc1c(Cl)ccc2cc(C(=O)O)[nH]c12 + Cl (hydrogen chloride) | chlorination of the aromatic ring | -116.2 | -114.2 | 20.0 |
| CC(=O)Oc1cccc2cc(C(=O)O)[nH]c12 + O[N+](=O)[O-] (nitric acid) -> CC(=O)Oc1c([N+](=O)[O-])ccc2cc(C(=O)O)[nH]c12 + O (water) | nitration of the aromatic ring with nitric acid | -111.8 | -103.9 | 18.2 |
| CC(=O)Oc1cccc2cc(C(=O)O)[nH]c12 + CN (methylamine) -> CNC(=O)c1cc2cccc(OC(C)=O)c2[nH]1 + O (water) | condensation of the acid with methylamine | -29.3 | -28.0 | 4.9 |
| C=Cc1cccnc1S + BrBr (bromine) -> Sc1ncccc1C(Br)CBr | addition of bromine to the C=C bond | -107.2 | -59.3 | 10.4 |
| C=Cc1cccnc1S + O (water) -> OCCc1cccnc1S | addition of water to the C=C bond | -34.8 | 11.8 | -2.1 |
| C=Cc1cccnc1S + C=CC=C (1,3-butadiene) -> Sc1ncccc1C1CC=CCC1 | Diels-Alder reaction with 1,3-butadiene | -160.0 | -97.6 | 17.1 |
| C=Cc1cccnc1S + ClCl (chlorine) -> C=Cc1cc(Cl)cnc1S + Cl (hydrogen chloride) | chlorination of the aromatic ring | -117.6 | -115.9 | 20.3 |
| C=CC(OC(=O)Cc1ccncc1)[N+](=O)[O-] + O (water) -> O=C(Cc1ccncc1)OC(CCO)[N+](=O)[O-] | addition of water to the C=C bond | -50.2 | -1.4 | 0.3 |
| C=CC(OC(=O)Cc1ccncc1)[N+](=O)[O-] + ClCl (chlorine) -> C=CC(OC(=O)Cc1ccnc(Cl)c1)[N+](=O)[O-] + Cl (hydrogen chloride) | chlorination of the aromatic ring | -129.8 | -126.2 | 22.1 |
| C=CC(OC(=O)Cc1ccncc1)[N+](=O)[O-] + O (water) -> CC(O)C(OC(=O)Cc1ccncc1)[N+](=O)[O-] | addition of water to the C=C bond | -57.8 | -8.7 | 1.5 |
| C=CC(OC(=O)Cc1ccncc1)[N+](=O)[O-] + Br (hydrogen bromide) -> CC(Br)C(OC(=O)Cc1ccncc1)[N+](=O)[O-] | addition of hydrogen bromide to the C=C bond | -79.8 | -32.7 | 5.7 |
| O=C(O)CC#CCC(=O)O + C (methane) -> CCC#CCC(=O)O + O=CO (formic acid) | exchange of groups with methane | 32.7 | 20.9 | -3.7 |
| O=C(O)CC#CCC(=O)O + [H][H] (hydrogen) -> O=C(O)CC=CCC(=O)O | hydrogenation of the C#C bond to C=C | -175.4 | -140.3 | 24.6 |
| O=C(O)CC#CCC(=O)O + ClCl (chlorine) -> O=C(O)CC#CC(Cl)C(=O)O + Cl (hydrogen chloride) | chlorination of a saturated carbon | -86.6 | -86.9 | 15.2 |
| O=C(O)CC#CCC(=O)O + CN (methylamine) -> CNC(=O)CC#CCC(=O)O + O (water) | condensation of the acid with methylamine | -47.9 | -45.7 | 8.0 |
| CN(C)COC(=O)C(O)C(N)=O + C (methane) -> CC(=O)OCN(C)C + NC(=O)CO | exchange of groups with methane | 19.5 | 2.3 | -0.4 |
| CN(C)COC(=O)C(O)C(N)=O + O (water) -> CN(C)COC(=O)C(O)C(=O)O + N (ammonia) | hydrolysis of the C(=O)-N bond | 14.5 | 16.7 | -2.9 |
| CN(C)COC(=O)C(O)C(N)=O + ClCl (chlorine) -> CN(CCl)COC(=O)C(O)C(N)=O + Cl (hydrogen chloride) | chlorination of a saturated carbon | -138.2 | -133.2 | 23.3 |
| CN(C)COC(=O)C(O)C(N)=O + ClCl (chlorine) -> CN(C)COC(=O)C(O)(Cl)C(N)=O + Cl (hydrogen chloride) | chlorination of a saturated carbon | -119.9 | -114.9 | 20.1 |
| FC(F)(F)C1COC(C(F)(F)F)C1 + C (methane) -> CC1CC(C(F)(F)F)CO1 + FC(F)F (fluoroform) | exchange of groups with methane | 19.2 | 11.1 | -1.9 |
| FC(F)(F)C1COC(C(F)(F)F)C1 + ClCl (chlorine) -> FC(F)(F)C1CC(C(F)(F)F)C(Cl)O1 + Cl (hydrogen chloride) | chlorination of a saturated carbon | -129.8 | -126.9 | 22.2 |
| FC(F)(F)C1COC(C(F)(F)F)C1 + C (methane) -> CC1COC(C(F)(F)F)C1 + FC(F)F (fluoroform) | exchange of groups with methane | 30.2 | 21.9 | -3.8 |
| FC(F)(F)C1COC(C(F)(F)F)C1 + ClCl (chlorine) -> FC(F)(F)C1CC(Cl)(C(F)(F)F)CO1 + Cl (hydrogen chloride) | chlorination of a saturated carbon | -107.0 | -103.5 | 18.1 |
| C=CS(=O)(=O)CCc1ccc(C#N)cc1 + ClCl (chlorine) -> C=CS(=O)(=O)CC(Cl)c1ccc(C#N)cc1 + Cl (hydrogen chloride) | chlorination of a saturated carbon | -108.4 | -106.8 | 18.7 |
| C=CS(=O)(=O)CCc1ccc(C#N)cc1 + BrBr (bromine) -> N#Cc1ccc(CCS(=O)(=O)C(Br)CBr)cc1 | addition of bromine to the C=C bond | -102.0 | -54.9 | 9.6 |
| C=CS(=O)(=O)CCc1ccc(C#N)cc1 + C=CC=C (1,3-butadiene) -> N#Cc1ccc(CCS(=O)(=O)C2CC=CCC2)cc1 | Diels-Alder reaction with 1,3-butadiene | -185.4 | -121.3 | 21.3 |
| C=CS(=O)(=O)CCc1ccc(C#N)cc1 + O (water) -> C=CS(=O)(=O)CCc1ccc(C(N)=O)cc1 | addition of water to the C≡N bond | -74.1 | -25.8 | 4.5 |